# Computed bond dissociation enthalpy by substituent (gas phase, 298.15 K, ±2 kJ/mol)

substituent,molecule,product,bond dissociation enthalpy (kJ/mol)
hydroxymethyl,OCCCCCCc1ccccc1,OCC[CH]CCCc1ccccc1 + [H],407
isopropyl,CC(C)CCCCCc1ccccc1,CC(C)C[CH]CCCc1ccccc1 + [H],409
dimethylamino,CN(C)CCCCCc1ccccc1,CN(C)C[CH]CCCc1ccccc1 + [H],412
formyl,O=CCCCCCc1ccccc1,O=CC[CH]CCCc1ccccc1 + [H],414
vinyl,C=CCCCCCc1ccccc1,C=CC[CH]CCCc1ccccc1 + [H],414